**Isomers (computed, gas phase, 298.15 K)**

C7H9BO5 (±0.6 kcal/mol)

isomer,relative enthalpy (kcal/mol)
O=C(CB(O)O)[C@@H](O)c1ccco1,8.1
C=C/C=C(\B(O)O)C(=O)OC(C)=O,0.0

C10H12O4 (±0.6 kcal/mol)

isomer,relative enthalpy (kcal/mol)
COc1ccc(COOC(C)=O)cc1,55.3
COc1ccc(CC(=O)C(O)O)cc1,2.1
O=C(O)COCOCc1ccccc1,0.0

C18H26N2S3 (±0.3 kcal/mol)

isomer,relative enthalpy (kcal/mol)
c1cncc(SC[C@@H]2NC[C@@H]2CS[C@H]2CC[C@H]3CSCC[C@H]32)c1,3.0
c1cncc(SC[C@@H]2NC[C@@H]2CS[C@H]2CC[C@@H]3CSCC[C@H]32)c1,1.6
c1cncc(SC[C@@H]2NC[C@@H]2CS[C@@H]2CC[C@H]3CSCC[C@@H]32)c1,1.2
c1cncc(SC[C@@H]2NC[C@@H]2CS[C@H]2CC[C@H]3CSCC[C@@H]32)c1,0.0

C9H14O4 (±0.2 kcal/mol)

isomer,relative enthalpy (kcal/mol)
CO[C@@H]1CCC(=O)[C@H](OC(C)=O)C1,1.0
CO[C@@H]1CCC(=O)[C@@H](OC(C)=O)C1,0.0

C7H8N2O2S (±0.5 kcal/mol)

isomer,relative enthalpy (kcal/mol)
C#CCc1cc(S(C)(=O)=O)n[nH]1,53.3
NC(=O)/C(Cc1cccs1)=N/O,15.7
COC(=O)c1ncc(SC)cn1,0.0

C11H8F3NO2 (±0.7 kcal/mol)

isomer,relative enthalpy (kcal/mol)
O=[N+]([O-])c1ccc([C@@H]2C=C(C(F)(F)F)C2)cc1,106.3
O=[N+]([O-])c1ccc(C=C=CCC(F)(F)F)cc1,104.4
O=[N+]([O-])/C=C/C=C/c1ccc(C(F)(F)F)cc1,92.9
CC(=O)Oc1ccc2c(C(F)(F)F)c[nH]c2c1,2.2
O=C1NC(=O)[C@@H](C(F)F)[C@@H]1c1ccc(F)cc1,0.0

C12H24N7O2P (±0.3 kcal/mol)

isomer,relative enthalpy (kcal/mol)
CP(C)[C@@]12C[C@@H](NN)CN[C@@H]1[C@@H](COc1nnno1)[C@H]2CN,4.2
CP(C)[C@@]12C[C@@H](NN)CN[C@@H]1[C@H](COc1nnno1)[C@@H]2CN,3.2
CP(C)[C@@]12C[C@@H](NN)CN[C@@H]1[C@H](COc1nnno1)[C@H]2CN,2.2
CP(C)[C@@]12C[C@@H](NN)CN[C@@H]1[C@@H](COc1nnno1)[C@@H]2CN,0.0

C12H17NO2S (±0.3 kcal/mol)

isomer,relative enthalpy (kcal/mol)
c1cc(NC[C@@]23COCC[C@H]2CCS3)co1,2.4
c1cc(NC[C@@]23COCC[C@@H]2CCS3)co1,0.0